Geometry (calculated, gas phase, Å, at the energy minimum):

26
C9H15NO
C 2.04 1.18 0.58
C -1.23 -0.88 -1.88
N -0.14 1.03 0.23
O -0.40 3.31 2.15
H -2.18 -0.83 0.71
C 1.74 -0.13 0.09
C -1.53 -1.67 0.47
H -1.86 -1.69 -2.25
H -2.17 -2.49 0.12
C -0.50 -1.31 -0.60
C 0.35 -2.54 -0.91
H 1.49 3.74 1.39
H 0.88 -2.88 -0.01
H -0.28 -3.35 -1.26
C 0.56 3.26 1.10
H -0.08 2.75 2.86
H -0.52 -0.61 -2.66
H -1.04 -1.99 1.39
H 2.44 -0.92 -0.09
C 0.85 1.87 0.66
H 0.12 3.85 0.29
H -1.12 1.26 0.25
C 0.38 -0.19 -0.11
H -1.88 -0.02 -1.70
H 3.01 1.57 0.84
H 1.09 -2.32 -1.68
SMILES: CC(C)(C)c1ccc(CO)[nH]1

30
C14H14N2
H -0.32 2.04 -3.03
C 1.24 -1.62 -3.24
C -1.01 1.61 -0.95
C -0.25 1.45 -2.13
H -1.77 2.35 -0.77
H 0.04 -1.08 4.21
H -2.92 1.34 1.08
H 3.78 -0.59 -2.93
H 1.22 -2.28 -2.37
C -1.86 -0.12 3.94
H 1.96 -2.04 -3.95
H 0.81 -0.60 1.93
C -2.26 0.83 1.76
C -2.69 0.58 3.06
H 3.09 -0.80 -1.33
H 3.35 0.83 -1.96
C 1.65 -0.20 -2.84
C -1.00 0.40 1.32
C -0.18 -0.29 2.22
N -2.66 -0.60 6.36
H 1.66 0.42 -3.74
C 3.05 -0.18 -2.23
C -0.58 0.67 -0.04
H -3.66 0.91 3.39
N 0.43 -0.04 -0.65
C 0.64 0.42 -1.93
C -2.30 -0.38 5.28
H 0.88 -0.85 -0.26
H 0.26 -1.63 -3.70
C -0.60 -0.55 3.52
SMILES: CC(C)c1ccc(-c2ccc(C#N)cc2)[nH]1

31
C13H16N2
C 0.86 0.60 -1.65
H 1.93 -4.42 0.63
C 1.41 -3.56 0.21
N -4.22 3.62 1.41
H 2.77 -2.12 1.01
H 4.05 -3.62 -0.46
C -3.00 1.52 1.36
H 0.58 -3.32 0.88
H 3.15 -3.05 -1.87
C -1.95 0.76 0.88
N 0.61 -0.60 0.18
H 0.70 1.33 -2.43
H -4.06 4.61 1.40
H 0.31 -0.86 1.11
H -4.61 3.33 2.29
H -1.90 -0.29 1.16
C 2.36 -2.38 0.03
C -3.13 2.86 0.98
H 2.54 -0.65 -2.43
C 0.12 0.49 -0.50
C 1.64 -1.18 -0.50
C 1.81 -0.45 -1.66
H 4.22 -1.95 -1.00
C -1.13 2.63 -0.35
C -2.18 3.40 0.11
H -0.39 3.08 -1.00
H -3.74 1.08 2.01
C 3.52 -2.77 -0.88
C -0.99 1.29 0.02
H 0.98 -3.85 -0.75
H -2.27 4.44 -0.19
SMILES: CC(C)c1ccc(-c2ccc(N)cc2)[nH]1

26
C11H13NO
H -0.54 2.90 -0.56
H 1.95 0.40 2.53
H -0.81 0.37 -0.62
C -0.01 3.19 0.34
H 1.66 -3.74 -1.02
H 1.05 3.28 0.09
H 2.27 -1.88 1.10
H -1.50 -2.52 -3.70
C 0.36 -2.00 -1.17
H -0.38 4.16 0.66
H -1.86 1.29 2.58
C 0.15 -3.63 -2.68
C 1.56 -1.09 0.91
H -2.10 2.98 2.13
C -0.22 2.15 1.45
C 0.64 -1.07 -0.11
O -0.64 -1.64 -2.03
C -0.75 -2.65 -2.95
C -1.70 2.03 1.80
C 0.87 -3.21 -1.52
C 1.39 0.10 1.66
H 0.32 2.48 2.34
C 0.37 0.83 1.08
H -2.28 1.71 0.93
H 0.28 -4.54 -3.24
N -0.07 0.10 0.00
SMILES: CC(C)c1ccc(-c2ccco2)[nH]1

22
C8H11NO2
C 1.34 0.40 -2.17
H 2.00 -0.31 -1.66
C -2.13 -0.54 0.69
H -1.55 -3.44 3.20
N 0.08 -0.57 0.49
H 2.19 1.39 0.28
C 1.53 2.05 -0.28
C -1.74 0.46 -0.23
C 0.57 1.25 -1.16
H -2.38 1.14 -0.77
C -0.36 0.42 -0.34
H 1.03 -0.85 0.65
C -0.73 -2.24 2.05
O 0.38 -2.67 2.31
H 0.99 2.67 0.43
H 0.67 -0.17 -2.80
H -0.06 1.95 -1.71
H 1.96 1.03 -2.80
C -0.98 -1.16 1.12
H -3.13 -0.79 1.00
H 2.15 2.71 -0.90
O -1.85 -2.74 2.61
SMILES: CC(C)c1ccc(C(=O)O)[nH]1

23
C8H12N2O
H -0.24 -2.61 -0.83
H 1.09 3.89 -2.81
C -0.35 -1.62 1.10
H -1.78 0.87 1.90
O 1.52 1.46 -2.58
C 1.06 -2.00 1.55
H 1.76 -1.97 0.71
H -1.01 -1.66 1.97
C -0.41 -0.22 0.60
C 0.07 1.52 -0.74
H 1.07 -3.01 1.96
H -0.87 -3.62 0.46
C -0.82 1.97 0.21
H -1.22 2.97 0.29
H 1.43 -1.31 2.31
H 0.05 4.00 -1.43
H 0.93 -0.34 -1.06
N 0.31 0.20 -0.49
C -0.87 -2.61 0.06
N 0.52 3.44 -2.12
C 0.77 2.13 -1.88
H -1.88 -2.36 -0.25
C -1.12 0.88 1.05
SMILES: CC(C)c1ccc(C(N)=O)[nH]1